Computed bond strengths (isolated molecules, 298.15 K, some bonds left out, ±0.02 eV)

CC(CC1CC1)[N+](=O)[O-]:

bond	radicals formed	bond dissociation enthalpy (eV)
C-H	CC(CC1[CH]C1)[N+](=O)[O-] + hydrogen atom, [H]	4.726
C-H	CC(C[C]1CC1)[N+](=O)[O-] + hydrogen atom, [H]	4.619
C-H	[CH2]C(CC1CC1)[N+](=O)[O-] + hydrogen atom, [H]	4.469
C-C	[CH2]C(C)[N+](=O)[O-] + [CH]1CC1	4.371
C-H	CC([CH]C1CC1)[N+](=O)[O-] + hydrogen atom, [H]	4.224
C-H	C[C](CC1CC1)[N+](=O)[O-] + hydrogen atom, [H]	4.085
C-C	methyl radical, [CH3] + O=[N+]([O-])[CH]CC1CC1	3.852
C-C	C[CH][N+](=O)[O-] + [CH2]C1CC1	3.681
C-N	C[CH]CC1CC1 + O=[N+][O-]	2.763

CC(CC1CC1)c1ccccc1:

bond	radicals formed	bond dissociation enthalpy (eV)
C-H	CC(CC1CC1)c1cc[c]cc1 + hydrogen atom, [H]	4.893
C-H	CC(CC1CC1)c1c[c]ccc1 + hydrogen atom, [H]	4.871
C-H	CC(CC1CC1)c1[c]cccc1 + hydrogen atom, [H]	4.852
C-H	CC(CC1[CH]C1)c1ccccc1 + hydrogen atom, [H]	4.713
C-H	CC(C[C]1CC1)c1ccccc1 + hydrogen atom, [H]	4.606
C-C	C[CH]CC1CC1 + phenyl radical, [c]1ccccc1	4.404
C-H	[CH2]C(CC1CC1)c1ccccc1 + hydrogen atom, [H]	4.399
C-C	[CH2]C(C)c1ccccc1 + [CH]1CC1	4.295
C-H	CC([CH]C1CC1)c1ccccc1 + hydrogen atom, [H]	4.237
C-H	C[C](CC1CC1)c1ccccc1 + hydrogen atom, [H]	3.805
C-C	methyl radical, [CH3] + [CH](CC1CC1)c1ccccc1	3.378
C-C	C[CH]c1ccccc1 + [CH2]C1CC1	3.210

CC(CC=O)OO:

bond	radicals formed	bond dissociation enthalpy (eV)
C-H	[CH2]C(CC=O)OO + hydrogen atom, [H]	4.467
C-H	CC([CH]C=O)OO + hydrogen atom, [H]	3.974
C-H	CC(C[C]=O)OO + hydrogen atom, [H]	3.873
O-H	CC(CC=O)O[O] + hydrogen atom, [H]	3.727
C-C	[CH2]C(C)OO + formyl radical, [CH]=O	3.667
C-O	C[CH]CC=O + [O]O	3.093
O-O	CC([O])CC=O + hydroxyl radical, [OH]	1.965

CC(CC=O)O[N+](=O)[O-]:

bond	radicals formed	bond dissociation enthalpy (eV)
C-H	[CH2]C(CC=O)O[N+](=O)[O-] + hydrogen atom, [H]	4.483
C-H	CC([CH]C=O)O[N+](=O)[O-] + hydrogen atom, [H]	4.017
C-H	CC(C[C]=O)O[N+](=O)[O-] + hydrogen atom, [H]	3.900
C-C	[CH2]C(C)O[N+](=O)[O-] + formyl radical, [CH]=O	3.625
C-O	C[CH]CC=O + [O][N+](=O)[O-]	3.617
N-O	CC([O])CC=O + O=[N+][O-]	1.810

CC(CC=O)P(=O)(O)O:

bond	radicals formed	bond dissociation enthalpy (eV)
O-P	CC(CC=O)[P](=O)O + hydroxyl radical, [OH]	5.321
O-H	CC(CC=O)P([O])(=O)O + hydrogen atom, [H]	5.010
C-H	[CH2]C(CC=O)P(=O)(O)O + hydrogen atom, [H]	4.394
C-H	C[C](CC=O)P(=O)(O)O + hydrogen atom, [H]	4.145
C-P	C[CH]CC=O + O=[P](O)O	4.003
C-H	CC(C[C]=O)P(=O)(O)O + hydrogen atom, [H]	3.971
C-H	CC([CH]C=O)P(=O)(O)O + hydrogen atom, [H]	3.916
C-C	methyl radical, [CH3] + O=CC[CH]P(=O)(O)O	3.813
C-C	[CH2]C(C)P(=O)(O)O + formyl radical, [CH]=O	3.711
C-C	C[CH]P(=O)(O)O + [CH2]C=O	3.600

CC(CCN)C(=O)OO:

bond	radicals formed	bond dissociation enthalpy (eV)
C-H	[CH2]C(CCN)C(=O)OO + hydrogen atom, [H]	4.432
N-H	CC(CC[NH])C(=O)OO + hydrogen atom, [H]	4.341
C-H	CC([CH]CN)C(=O)OO + hydrogen atom, [H]	4.326
O-H	CC(CCN)C(=O)O[O] + hydrogen atom, [H]	4.166
C-H	CC(C[CH]N)C(=O)OO + hydrogen atom, [H]	3.966
C-H	C[C](CCN)C(=O)OO + hydrogen atom, [H]	3.907
C-N	[CH2]CC(C)C(=O)OO + amino radical, [NH2]	3.727
C-C	[CH2]C(C)C(=O)OO + [CH2]N	3.622
C-C	methyl radical, [CH3] + NCC[CH]C(=O)OO	3.601
C-C	C[CH]C(=O)OO + [CH2]CN	3.597
C-O	CC([C]=O)CCN + [O]O	3.597
O-O	CC(CCN)C([O])=O + hydroxyl radical, [OH]	1.969